Bonds broken and formed (computed, gas phase, 298.15 K, bond dissociation enthalpies in kJ/mol, ±3 kJ/mol)

C=CCC(=O)CC(=O)Oc1ccccc1 + OO (hydrogen peroxide) -> C=CCC(=O)O + O=C(CO)Oc1ccccc1; broken C-C in C=CCC(=O)CC(=O)Oc1ccccc1 331, O-O in OO (hydrogen peroxide) 210; formed C-O in C=CCC(=O)O 457, C-O in O=C(CO)Oc1ccccc1 380; ΔH 541 - 837 = -296 kJ/mol